Isomers (calculated, isolated molecules, 298.15 K, ±0.2 kcal/mol):

C6H10OSi:

{"isomer": "[SiH3]C=C=CC[C@H]1CO1", "enthalpy_above_the_lowest_of_these_kcal_per_mol": 40.6}
{"isomer": "[SiH3]/C=C/C=C/[C@H]1CO1", "enthalpy_above_the_lowest_of_these_kcal_per_mol": 27.4}
{"isomer": "C#CCC[C@H]([SiH3])C=O", "enthalpy_above_the_lowest_of_these_kcal_per_mol": 21.3}
{"isomer": "C#CCCC(=O)C[SiH3]", "enthalpy_above_the_lowest_of_these_kcal_per_mol": 14.6}
{"isomer": "C=CCC(=C=O)C[SiH3]", "enthalpy_above_the_lowest_of_these_kcal_per_mol": 12.3}
{"isomer": "C#C[SiH2]OCCC=C", "enthalpy_above_the_lowest_of_these_kcal_per_mol": 0.0}

C6H12ClNO2S:

{"isomer": "CN(/C=C\\CCl)CS(C)(=O)=O", "enthalpy_above_the_lowest_of_these_kcal_per_mol": 3.9}
{"isomer": "CN(/C=C/CCl)CS(C)(=O)=O", "enthalpy_above_the_lowest_of_these_kcal_per_mol": 0.0}

C9H13NO2:

{"isomer": "C=C(C)[C@H]1CCC=C[C@H]1[N+](=O)[O-]", "enthalpy_above_the_lowest_of_these_kcal_per_mol": 0.7}
{"isomer": "C=C(C)[C@H]1CCC=C[C@@H]1[N+](=O)[O-]", "enthalpy_above_the_lowest_of_these_kcal_per_mol": 0.0}

C5H11N2P:

{"isomer": "CP(C)[C@H]1CCN=N1", "enthalpy_above_the_lowest_of_these_kcal_per_mol": 21.7}
{"isomer": "CP(C)C1=NNCC1", "enthalpy_above_the_lowest_of_these_kcal_per_mol": 19.3}
{"isomer": "CP(C)C[C@H](N)C#N", "enthalpy_above_the_lowest_of_these_kcal_per_mol": 1.6}
{"isomer": "CP(C)[C@H](N)CC#N", "enthalpy_above_the_lowest_of_these_kcal_per_mol": 1.1}
{"isomer": "CP(C)[C@](C)(N)C#N", "enthalpy_above_the_lowest_of_these_kcal_per_mol": 0.0}

C11H17NO:

{"isomer": "CC(=O)C/C=C/C=C\\C=C/N(C)C", "enthalpy_above_the_lowest_of_these_kcal_per_mol": 6.0}
{"isomer": "CC(=O)C/C=C/C=C/C=C\\N(C)C", "enthalpy_above_the_lowest_of_these_kcal_per_mol": 4.2}
{"isomer": "CC(=O)C/C=C/C=C\\C=C\\N(C)C", "enthalpy_above_the_lowest_of_these_kcal_per_mol": 0.8}
{"isomer": "CC(=O)C/C=C/C=C/C=C/N(C)C", "enthalpy_above_the_lowest_of_these_kcal_per_mol": 0.0}

C11H11F3O2:

{"isomer": "C=C[C@H](OC/C=C\\C(F)(F)F)c1ccco1", "enthalpy_above_the_lowest_of_these_kcal_per_mol": 2.8}
{"isomer": "C=C[C@H](OC/C=C/C(F)(F)F)c1ccco1", "enthalpy_above_the_lowest_of_these_kcal_per_mol": 0.0}